Calculated conformers (isolated molecules, atoms numbered as in the SMILES, hydrogens last, ±0.4 kJ/mol):

Cc1ccc([C@@H]2C[C@@H]2[C@@H]2CO2)cc1

conformer	shape	ΔE (kJ/mol)
1	C4-C5-C6-C7 143°; C7-C8-C9-C10 171°	0.00
2	C4-C5-C6-C7 143°; C7-C8-C9-C10 172°	0.00
3	C4-C5-C6-C7 -33°; C7-C8-C9-C10 173°	0.12
4	C4-C5-C6-C7 149°; C7-C8-C9-C10 170°	0.13
5	C4-C5-C6-C7 147°; C7-C8-C9-C10 -60°	7.28

Cc1ccc([C@@H]2C[C@@H]2[C@H]2CO2)cc1

conformer	shape	ΔE (kJ/mol)
1	C4-C5-C6-C7 131°; C7-C8-C9-C10 125°	0.00
2	C4-C5-C6-C7 143°; C7-C8-C9-C10 -9°	4.39
3	C4-C5-C6-C7 153°; C7-C8-C9-C10 -3°	4.64
4	C4-C5-C6-C7 -5°; C7-C8-C9-C10 -105°	8.54

Cc1ccc([C@@H]2C[C@H]2[C@@H]2CO2)cc1

conformer	shape	ΔE (kJ/mol)
1	C4-C5-C6-C7 -147°; C7-C8-C9-C10 115°	0.00
2	C4-C5-C6-C7 134°; C7-C8-C9-C10 116°	3.60
3	C4-C5-C6-C7 -52°; C7-C8-C9-C10 -124°	5.67
4	C4-C5-C6-C7 132°; C7-C8-C9-C10 12°	9.73